## Bonds broken and formed (calculated, gas phase, 298.15 K, bond dissociation enthalpies in kcal/mol, ±0.4 kcal/mol)

O=C(Cl)CO + [H][H] (hydrogen) → O=CCO + Cl (hydrogen chloride): ΔH -5.6 kcal/mol
  broken: C-Cl in O=C(Cl)CO 84.8, H-H in [H][H] (hydrogen) 104.1
  formed: C-H in O=CCO 91.5, Cl-H in Cl (hydrogen chloride) 103.0